# Bonds broken and formed, computed (gas phase, 298.15 K, bond dissociation enthalpies in kcal/mol, ±0.6 kcal/mol)

CC(=O)c1ncc(C(F)(F)F)nn1 + water (O) → OC(F)(F)F + CC(=O)c1nccnn1; broken C-C in CC(=O)c1ncc(C(F)(F)F)nn1 102.4, O-H in water (O) 118.6; formed C-O in OC(F)(F)F 114.6, C-H in CC(=O)c1nccnn1 109.5; ΔH 221.0 - 224.1 = -3.1 kcal/mol

Nc1c[nH]c2cc(C(F)(F)F)ccc12 + hydrogen bromide (Br) → NBr + FC(F)(F)c1ccc2cc[nH]c2c1; broken N-C in Nc1c[nH]c2cc(C(F)(F)F)ccc12 106.9, Br-H in hydrogen bromide (Br) 87.2; formed N-Br in NBr 52.1, C-H in FC(F)(F)c1ccc2cc[nH]c2c1 120.0; ΔH 194.1 - 172.1 = 22.0 kcal/mol

NC(=O)CCCCCC=O + methane (C) → CC(=O)CCCCCC=O + ammonia (N); broken C-N in NC(=O)CCCCCC=O 100.4, C-H in methane (C) 104.7; formed C-C in CC(=O)CCCCCC=O 84.3, N-H in ammonia (N) 107.2; ΔH 205.1 - 191.5 = 13.6 kcal/mol